Computed geometry (isolated molecules, Å, at the energy minimum)

49
C17H26ClNO2SSi
H 4.71 -4.06 1.99
N 4.44 0.25 1.36
H -4.91 1.76 -0.59
C 4.32 -3.05 1.88
C 1.54 -1.60 1.45
H -2.56 3.72 -5.41
H 4.93 1.14 1.28
C -4.32 2.67 -0.56
H 0.79 -4.82 1.46
C -0.42 -0.93 0.12
H -5.00 3.32 -3.84
C 1.81 -0.23 1.57
H 4.83 -2.42 2.60
H 4.55 -2.72 0.87
H -4.91 3.48 -1.00
H -1.28 -1.24 -0.46
C -3.31 2.21 -2.80
C -2.20 1.36 -0.76
C -0.96 1.50 -0.28
C 0.39 -1.90 0.69
H -1.71 1.23 -4.10
H 0.98 -3.41 4.11
C -2.12 2.18 -3.79
H 2.41 -2.49 4.58
H -1.31 2.83 -3.45
Si 2.47 -3.09 2.18
H 1.28 1.80 1.15
H -0.51 2.49 -0.28
O 3.48 -0.55 3.52
C -3.93 3.34 -3.65
H -3.65 4.32 -3.26
C 1.84 -4.60 1.26
Cl -3.81 1.82 -5.94
C 2.06 -3.32 3.98
H -3.90 1.29 -2.90
H 0.12 -2.94 0.54
O 3.05 1.76 2.71
C -3.01 2.48 -1.33
H 5.06 -0.53 1.54
H -2.42 3.40 -1.27
C 1.01 0.76 1.00
H -2.69 0.39 -0.74
H -4.12 2.92 0.48
C -3.00 2.94 -4.80
H 2.51 -4.24 4.35
H 2.42 -5.47 1.60
C -0.13 0.42 0.28
S 3.22 0.36 2.46
H 1.98 -4.52 0.18
SMILES: C[C@@H](/C=C/c1ccc([Si](C)(C)C)c(S(N)(=O)=O)c1)[C@H]1C[C@H](Cl)C1

49
C17H26ClNO2SSi
C 2.50 -1.65 -1.50
C 0.38 -0.00 0.10
H -1.89 2.54 3.75
H -3.47 2.15 4.41
C 1.40 -2.65 -3.48
H -4.42 -0.11 1.53
C -2.25 -0.57 4.83
H -1.32 -0.22 5.28
H 0.65 -2.51 -4.25
Si -2.60 0.22 3.17
H 1.23 1.88 -2.58
H 2.50 1.97 -4.75
C 2.37 -1.51 -0.17
O -3.01 1.57 0.45
H -2.21 -1.66 4.78
C -1.09 -0.15 2.07
H 0.60 0.50 -0.83
H -0.43 -1.64 3.47
O -1.23 1.88 -1.25
H -3.06 -0.31 5.52
H 3.46 -2.03 -1.86
H 0.49 -1.29 -2.09
S -1.64 1.75 0.11
H -1.73 3.45 1.55
H 2.63 1.05 -1.84
H -0.71 3.76 0.24
Cl 4.50 2.35 -3.60
H 2.36 -2.82 -3.96
H 1.51 -2.37 2.21
H -3.99 -1.63 2.34
C 2.99 1.46 -3.93
H 3.21 -1.82 0.45
C -2.84 2.05 3.53
H -4.96 -0.43 3.19
C -4.14 -0.56 2.48
C -0.23 -1.16 2.53
C 2.05 1.19 -2.75
H 1.15 -3.54 -2.91
H 0.92 -0.06 -4.12
H 3.91 -0.47 -3.58
H 3.16 -0.40 -5.20
N -1.07 3.08 0.89
C 1.47 -1.42 -2.56
C 3.09 -0.05 -4.17
C 0.88 -1.59 1.81
C 1.74 -0.18 -3.41
H -3.34 2.56 2.71
C 1.19 -1.03 0.57
C -0.73 0.42 0.84
SMILES: C[C@@H](/C=C\c1ccc([Si](C)(C)C)c(S(N)(=O)=O)c1)[C@H]1C[C@@H](Cl)C1

49
C17H26ClNO2SSi
C 0.73 -2.92 -1.55
H -1.42 4.05 -1.16
S 1.16 1.98 0.32
H -3.68 2.68 2.93
H -3.46 0.73 1.48
H 2.22 1.61 2.24
C -1.49 1.41 0.96
N 1.79 2.38 1.77
H -1.52 5.21 2.38
H -4.51 2.67 1.36
C 3.12 -2.59 -2.48
Si -2.08 3.22 1.08
H 2.66 -2.05 -3.31
C 0.06 -0.45 0.51
H 1.15 2.91 2.35
C 3.56 -1.76 -1.27
H -4.07 4.19 2.12
H 3.82 -3.55 -0.07
H -3.00 -1.65 1.27
H 2.21 -4.47 -1.66
H 0.70 -1.83 -1.52
H 2.50 -2.54 0.56
H -0.77 3.81 3.12
H -2.80 4.94 -0.51
C -0.98 4.29 2.16
C -0.01 -3.49 -0.37
H 3.04 -0.82 -1.18
C -3.74 3.17 1.95
H 0.58 -3.03 -3.71
O 0.66 3.18 -0.25
C -2.35 3.95 -0.60
H -3.04 3.33 -1.18
O 2.18 1.21 -0.33
C -2.20 -0.94 1.08
H 3.93 -3.21 -2.85
H -1.25 -3.46 1.29
C 0.04 -3.38 -2.84
H 0.01 -4.57 -0.32
C -0.22 0.91 0.62
H -0.98 -3.01 -2.89
C -0.72 -2.85 0.57
C 2.18 -3.38 -1.53
H -0.05 4.57 1.67
C -0.94 -1.40 0.71
H 1.06 -0.76 0.27
C 3.03 -2.85 -0.34
Cl 5.30 -1.37 -1.15
C -2.46 0.43 1.20
H 0.01 -4.47 -2.88
SMILES: C[C@@H](/C=C\c1ccc([Si](C)(C)C)c(S(N)(=O)=O)c1)[C@H]1C[C@H](Cl)C1